## Geometry and vibrations of CC(=O)NN1C[C@@H](C(C)(C)C)CC1=O, C10H18N2O2 (computed, isolated molecules, Å, at the energy minimum)

Vibrational wavenumbers, cm⁻¹: 34, 42, 48, 79, 88, 111, 160, 192, 230, 265, 269, 282, 308, 320, 330, 347, 374, 390, 435, 501, 510, 532, 535, 600, 621, 634, 733, 785, 826, 873, 923, 950, 951, 953, 960, 1003, 1018, 1034, 1040, 1056, 1090, 1101, 1143, 1187, 1218, 1247, 1251, 1262, 1272, 1282, 1309, 1329, 1363, 1385, 1402, 1404, 1407, 1423, 1434, 1468, 1480, 1489, 1491, 1493, 1494, 1512, 1514, 1517, 1524, 1534, 1773, 1804, 3021, 3023, 3026, 3038, 3053, 3060, 3069, 3098, 3102, 3103, 3105, 3110, 3113, 3120, 3135, 3143, 3159, 3612
Zero-point energy: 730 kJ/mol
Entropy at 298.15 K (vibrations below 60 cm^-1 counted as 60): 516.6 J/(mol K)
Rotational constants (GHz): 1.402, 0.394, 0.362

32
CC(=O)NN1C[C@@H](C(C)(C)C)CC1=O C10H18N2O2
C 1.9000 -0.9765 0.3185
H -0.7999 -2.5635 0.2402
H 2.8808 -0.2840 2.1043
O -3.0258 -0.9226 0.0398
H 1.1846 -0.6645 2.3590
C -2.5594 2.1345 -0.1188
H -4.5735 2.7003 0.1518
H 3.2367 -2.5174 1.0447
C -3.7032 3.0739 -0.3845
N -1.3573 0.2880 -0.9639
H 0.6528 -1.5064 -1.3248
H -3.9439 3.1561 -1.4419
H 3.9499 -0.4503 -0.1363
H 0.5100 0.8047 -1.7633
C 2.9624 -0.3571 -0.5894
H 1.6396 0.8241 1.5313
H 2.9871 -0.8573 -1.5592
O -1.9862 2.0557 0.9444
N -2.1685 1.3775 -1.2111
C 0.5442 -0.9239 -0.4046
C -1.8511 -0.7298 -0.1680
C 0.0780 0.4793 -0.8193
H -3.4532 4.0538 0.0114
C 2.2559 -2.4406 0.5743
H 0.2785 1.2293 -0.0522
H 2.7736 0.7039 -0.7574
H 1.5302 -2.9143 1.2361
C 1.8899 -0.2293 1.6518
H -0.6095 -1.2741 1.4270
H -2.8473 1.2278 -1.9390
C -0.6590 -1.4926 0.3591
H 2.2836 -3.0045 -0.3598